Conformers (calculated, gas phase, atoms numbered as in the SMILES, hydrogens last, machine-learned potential, ±0.4 kJ/mol)

**O=C(N[C@H]1CC[C@H]2[C@H]3CCCN[C@@H]3S[C@H]2C1)c1ccccc1**

conformer	shape	ΔE (kJ/mol)
1	O1-C2-N3-C4 -5°; C2-N3-C4-C5 160°; O1-C2-C17-C18 -158°	0.00
2	O1-C2-N3-C4 4°; C2-N3-C4-C5 79°; O1-C2-C17-C18 16°	0.03
3	O1-C2-N3-C4 -3°; C2-N3-C4-C5 75°; O1-C2-C17-C18 -159°	2.37
4	O1-C2-N3-C4 -3°; C2-N3-C4-C5 73°; O1-C2-C17-C18 -161°	5.00
5	O1-C2-N3-C4 3°; C2-N3-C4-C5 -64°; O1-C2-C17-C18 -25°	8.03

**C[C@H](C#CS)CS[C@H]1N[C@]2(Cl)C[C@@H](F)CC[C@@H]2O1**

conformer	shape	ΔE (kJ/mol)
1	C1-C2-C6-S7 -171°; C2-C6-S7-C8 -86°; C6-S7-C8-N9 113°; N9 on C10 axial; Cl11 on C10 equatorial; F14 on C13 equatorial; O18 on C17 equatorial	0.00
2	C1-C2-C6-S7 60°; C2-C6-S7-C8 85°; C6-S7-C8-N9 130°; N9 on C10 axial; Cl11 on C10 equatorial; F14 on C13 equatorial; O18 on C17 equatorial	3.16
3	C1-C2-C6-S7 66°; C2-C6-S7-C8 -119°; C6-S7-C8-N9 -75°; N9 on C10 axial; Cl11 on C10 equatorial; F14 on C13 equatorial; O18 on C17 equatorial	10.51
4	C1-C2-C6-S7 59°; C2-C6-S7-C8 79°; C6-S7-C8-N9 38°	11.66

**CO[C@](O)(Cl)C[N+](=O)[O-]**

conformer	shape	ΔE (kJ/mol)
1	C1-O2-C3-O4 49°; O2-C3-O4-H13 167°; O2-C3-C6-N7 175°; C3-C6-N7-O8 43°; hydrogen bond O4-H···O8 1.94 Å	0.00
2	C1-O2-C3-O4 50°; O2-C3-O4-H13 76°; O2-C3-C6-N7 -61°; C3-C6-N7-O8 -46°; hydrogen bond O4-H···O8 1.92 Å	3.36
3	C1-O2-C3-O4 -179°; O2-C3-O4-H13 -39°; O2-C3-C6-N7 -58°; C3-C6-N7-O8 -99°	13.70
4	C1-O2-C3-O4 178°; O2-C3-O4-H13 75°; O2-C3-C6-N7 -53°; C3-C6-N7-O8 -55°; hydrogen bond O4-H···O8 2.00 Å	17.31